**Bond lengths and angles, calculated (gas phase, atoms numbered as in the SMILES, hydrogens last)**

**CC#C[C@H](C#N)Cc1ccncc1**

| bond | length (Å) |
| --- | --- |
| C1-C2 | 1.459 |
| C2#C3 | 1.205 |
| C3-C4 | 1.464 |
| C4-C5 | 1.472 |
| C5#N6 | 1.156 |
| C4-C7 | 1.549 |
| C7-C8 | 1.501 |
| C8:C9 | 1.392 |
| C9:C10 | 1.389 |
| C10:N11 | 1.335 |
| N11:C12 | 1.335 |
| C12:C13 | 1.390 |
| C13:C8 | 1.392 |
| C1-H14 | 1.088 |
| C1-H15 | 1.088 |
| C1-H16 | 1.088 |
| C4-H17 | 1.092 |
| C7-H18 | 1.089 |
| C7-H19 | 1.090 |
| C9-H20 | 1.082 |
| C10-H21 | 1.083 |
| C12-H22 | 1.082 |
| C13-H23 | 1.081 |

| angle | value (degrees) |
| --- | --- |
| C1-C2-C3 | 179.3 |
| C2-C3-C4 | 177.9 |
| C3-C4-C5 | 111.0 |
| C3-C4-C7 | 112.2 |
| C5-C4-C7 | 110.3 |
| C4-C5-N6 | 177.5 |
| C4-C7-C8 | 113.2 |
| C7-C8-C9 | 121.2 |
| C7-C8-C13 | 121.4 |
| C9-C8-C13 | 117.4 |
| C8-C9-C10 | 119.2 |
| C9-C10-N11 | 123.8 |
| C10-N11-C12 | 116.7 |
| N11-C12-C13 | 123.9 |

**COC(=O)c1nnccc1CO**

| bond | length (Å) |
| --- | --- |
| C1-O2 | 1.435 |
| O2-C3 | 1.322 |
| C3=O4 | 1.213 |
| C3-C5 | 1.498 |
| C5:N6 | 1.333 |
| N6:N7 | 1.327 |
| N7:C8 | 1.331 |
| C8:C9 | 1.390 |
| C9:C10 | 1.380 |
| C10-C11 | 1.510 |
| C11-O12 | 1.409 |
| C10:C5 | 1.405 |
| C1-H13 | 1.086 |
| C1-H14 | 1.083 |
| C1-H15 | 1.086 |
| C8-H16 | 1.081 |
| C9-H17 | 1.081 |
| C11-H18 | 1.089 |
| C11-H19 | 1.093 |
| O12-H20 | 0.965 |

| angle | value (degrees) |
| --- | --- |
| C1-O2-C3 | 114.6 |
| O2-C3-O4 | 123.8 |
| O2-C3-C5 | 113.0 |
| O4-C3-C5 | 123.2 |
| C3-C5-N6 | 114.9 |
| C3-C5-C10 | 120.9 |
| N6-C5-C10 | 124.2 |
| C5-N6-N7 | 120.0 |
| N6-N7-C8 | 118.8 |
| N7-C8-C9 | 123.6 |
| C8-C9-C10 | 118.5 |
| C9-C10-C11 | 120.9 |
| C9-C10-C5 | 114.9 |
| C11-C10-C5 | 124.2 |

**CSCNc1cccc(SC)c1**

| bond | length (Å) |
| --- | --- |
| C1-S2 | 1.798 |
| S2-C3 | 1.818 |
| C3-N4 | 1.435 |
| N4-C5 | 1.392 |
| C5:C6 | 1.397 |
| C6:C7 | 1.387 |
| C7:C8 | 1.388 |
| C8:C9 | 1.396 |
| C9-S10 | 1.759 |
| S10-C11 | 1.796 |
| C9:C12 | 1.394 |
| C12:C5 | 1.398 |
| C1-H13 | 1.087 |
| C1-H14 | 1.087 |
| C1-H15 | 1.089 |
| C3-H16 | 1.088 |
| C3-H17 | 1.093 |
| N4-H18 | 1.004 |
| C6-H19 | 1.082 |
| C7-H20 | 1.081 |
| C8-H21 | 1.081 |
| C11-H22 | 1.087 |
| C11-H23 | 1.088 |
| C11-H24 | 1.088 |
| C12-H25 | 1.077 |

| angle | value (degrees) |
| --- | --- |
| C1-S2-C3 | 98.7 |
| S2-C3-N4 | 115.0 |
| C3-N4-C5 | 122.0 |
| N4-C5-C6 | 119.3 |
| N4-C5-C12 | 121.1 |
| C6-C5-C12 | 119.5 |
| C5-C6-C7 | 119.8 |
| C6-C7-C8 | 121.1 |
| C7-C8-C9 | 119.2 |
| C8-C9-S10 | 116.6 |
| C8-C9-C12 | 120.3 |
| S10-C9-C12 | 123.1 |
| C9-S10-C11 | 102.8 |
| C9-C12-C5 | 120.1 |

**CC(=O)c1ccccc1Sc1cc2nnsc2cn1**

| bond | length (Å) |
| --- | --- |
| C1-C2 | 1.508 |
| C2=O3 | 1.213 |
| C2-C4 | 1.505 |
| C4:C5 | 1.395 |
| C5:C6 | 1.389 |
| C6:C7 | 1.390 |
| C7:C8 | 1.390 |
| C8:C9 | 1.395 |
| C9-S10 | 1.770 |
| S10-C11 | 1.768 |
| C11:C12 | 1.384 |
| C12:C13 | 1.394 |
| C13:N14 | 1.384 |
| N14:N15 | 1.268 |
| N15:S16 | 1.717 |
| S16:C17 | 1.705 |
| C17:C18 | 1.401 |
| C18:N19 | 1.321 |
| C9:C4 | 1.403 |
| N19:C11 | 1.352 |
| C17:C13 | 1.399 |
| C1-H20 | 1.087 |
| C1-H21 | 1.090 |
| C1-H22 | 1.087 |
| C5-H23 | 1.081 |
| C6-H24 | 1.080 |
| C7-H25 | 1.080 |
| C8-H26 | 1.081 |
| C12-H27 | 1.079 |
| C18-H28 | 1.081 |

| angle | value (degrees) |
| --- | --- |
| C1-C2-O3 | 120.8 |
| C1-C2-C4 | 120.4 |
| O3-C2-C4 | 118.7 |
| C2-C4-C5 | 116.1 |
| C2-C4-C9 | 125.0 |
| C5-C4-C9 | 118.9 |
| C4-C5-C6 | 121.0 |
| C5-C6-C7 | 119.8 |
| C6-C7-C8 | 119.8 |
| C7-C8-C9 | 120.5 |
| C8-C9-S10 | 117.4 |
| C8-C9-C4 | 119.8 |
| S10-C9-C4 | 122.8 |
| C9-S10-C11 | 102.2 |